**Computed deprotonation enthalpies of C#CCCC(O)S(C)(=O)=O (isolated molecules, 298.15 K, ±0.5 kcal/mol)**

ion formed	atom	deprotonation enthalpy (kcal/mol)
C#CCCC([O-])S(C)(=O)=O	O	343.6
C#CCCC(O)S([CH2-])(=O)=O	C	358.5
[C-]#CCCC(O)S(C)(=O)=O	C	362.2
C#CCC[C-](O)S(C)(=O)=O	C	367.0